# Bond lengths and angles of C[C@@H](OS(C)(=O)=O)c1ccc(Cl)cc1, calculated (isolated molecules, atoms numbered as in the SMILES, hydrogens last)

bond: length (Å)
C1-C2: 1.512
C2-O3: 1.462
O3-S4: 1.585
S4-C5: 1.759
S4=O6: 1.419
S4=O7: 1.427
C2-C8: 1.505
C8:C9: 1.391
C9:C10: 1.392
C10:C11: 1.387
C11-Cl12: 1.730
C11:C13: 1.391
C13:C14: 1.387
C14:C8: 1.396
C1-H15: 1.088
C1-H16: 1.089
C1-H17: 1.087
C2-H18: 1.088
C5-H19: 1.086
C5-H20: 1.087
C5-H21: 1.086
C9-H22: 1.082
C10-H23: 1.080
C13-H24: 1.080
C14-H25: 1.082

angle: value (degrees)
C1-C2-O3: 105.2
C1-C2-C8: 114.0
O3-C2-C8: 110.3
C2-O3-S4: 118.9
O3-S4-C5: 102.9
O3-S4-O6: 105.5
O3-S4-O7: 108.8
C5-S4-O6: 108.3
C5-S4-O7: 108.7
O6-S4-O7: 121.1
C2-C8-C9: 120.0
C2-C8-C14: 120.8
C9-C8-C14: 119.1
C8-C9-C10: 120.8